# Computed conformers of FC(F)(F)O[C@H]1CCCC[C@H](CSc2ccncc2)CS1 (gas phase, atoms numbered as in the SMILES, hydrogens last, machine-learned potential, ±0.004 eV)

conformer	shape	ΔE (eV)
1	F1-C2-O5-C6 177°; C2-O5-C6-C7 134°; C10-C11-C12-S13 60°; C11-C12-S13-C14 72°; C12-S13-C14-C15 11°	0.000
2	F1-C2-O5-C6 58°; C2-O5-C6-C7 128°; C10-C11-C12-S13 68°; C11-C12-S13-C14 -178°; C12-S13-C14-C15 179°	0.013
3	F1-C2-O5-C6 56°; C2-O5-C6-C7 134°; C10-C11-C12-S13 59°; C11-C12-S13-C14 -91°; C12-S13-C14-C15 130°	0.020
4	F1-C2-O5-C6 177°; C2-O5-C6-C7 133°; C10-C11-C12-S13 165°; C11-C12-S13-C14 161°; C12-S13-C14-C15 -43°	0.070
5	F1-C2-O5-C6 -62°; C2-O5-C6-C7 129°; C10-C11-C12-S13 -62°; C11-C12-S13-C14 -91°; C12-S13-C14-C15 140°	0.089